Calculated positions (pm), a molecule relaxed and distorted. Atoms in the order of the SMILES, hydrogens last

## CC#CC/N=C/S

512 zJ higher:
atom x y z
C1 60.5 -58.2 297.4
C2 -2.7 -49.7 178.4
C3 -59.3 -43.8 70.5
C4 -104.9 -1.9 -67.3
N5 -8.1 -14.2 -165.9
C6 5.7 95.7 -241.6
S7 111.1 134.6 -364.8
H8 44.7 -152.4 343.6
H9 29.1 30.0 368.0
H10 175.8 -70.6 282.9
H11 -178.1 51.9 -74.2
H12 -174.3 -112.5 -80.9
H13 -72.2 187.0 -210.9
H14 148.9 9.2 -352.1

Relaxed:
atom x y z
C1 63.7 -63.9 304.5
C2 1.2 -47.7 173.7
C3 -49.8 -35.3 65.1
C4 -110.5 -19.6 -67.1
N5 -7.9 -10.8 -170.8
C6 -3.1 98.3 -234.6
S7 112.2 129.7 -362.4
H8 35.4 -158.8 349.3
H9 33.9 16.1 371.9
H10 172.3 -61.8 295.2
H11 -176.1 68.3 -67.1
H12 -172.1 -106.9 -88.9
H13 -69.8 183.0 -215.8
H14 170.6 9.6 -352.8